Reaction energies, calculated (isolated molecules, 298.15 K, machine-learned potential, ±0.04 eV):

| reaction | type | ΔH (eV) | Gibbs energy of reaction (eV) |
| --- | --- | --- | --- |
| CC(=O)NCOC(=O)c1cccc(C2CC2)c1 + hydrogen, [H][H] ⇌ CCCc1cccc(C(=O)OCNC(C)=O)c1 | opening of the three-membered ring with hydrogen | -1.541 | -1.201 |
| CC(=O)NCOC(=O)c1cccc(C2CC2)c1 + chlorine, ClCl ⇌ CC(=O)NCOC(=O)c1cccc(C2(Cl)CC2)c1 + hydrogen chloride, Cl | chlorination of a saturated carbon | -1.202 | -1.166 |
| CC(=O)NCOC(=O)c1cccc(C2CC2)c1 + nitric acid, O[N+](=O)[O-] ⇌ CC(=O)NCOC(=O)c1cc(C2CC2)cc([N+](=O)[O-])c1 + water, O | nitration of the aromatic ring with nitric acid | -1.238 | -1.176 |
| CC(=O)NCOC(=O)c1cccc(C2CC2)c1 + chlorine, ClCl ⇌ CC(=O)NCOC(=O)c1cccc(C2CC2)c1Cl + hydrogen chloride, Cl | chlorination of the aromatic ring | -1.009 | -0.980 |
| CC(=O)NCOC(=O)c1cccc(Cl)c1 + chlorine, ClCl ⇌ CC(=O)NC(Cl)OC(=O)c1cccc(Cl)c1 + hydrogen chloride, Cl | chlorination of a saturated carbon | -1.121 | -1.111 |
| CC(=O)NCOC(=O)c1cccc(Cl)c1 + water, O ⇌ acetic acid, CC(=O)O + NCOC(=O)c1cccc(Cl)c1 | hydrolysis of the C(=O)-N bond | 0.120 | 0.047 |
| CC(=O)NCOC(=O)c1cccc(Cl)c1 + nitric acid, O[N+](=O)[O-] ⇌ CC(=O)NCOC(=O)c1ccc([N+](=O)[O-])c(Cl)c1 + water, O | nitration of the aromatic ring with nitric acid | -0.959 | -0.895 |
| CC(=O)NCOC(=O)c1cccc(Cl)c1 + methane, C ⇌ CC(=O)NCOC=O + Cc1cccc(Cl)c1 | exchange of groups with methane | 0.427 | 0.268 |